Tautomers, computed (isolated molecules, 298.15 K, from a machine-learned potential, ±0.7 kcal/mol)

| tautomer A | tautomer B | ΔH (A to B) (kcal/mol) | ΔG (A to B) (kcal/mol) | B at equilibrium (%) |
| --- | --- | --- | --- | --- |
| NC(C(=O)NCCc1ccccc1)C(F)(F)F | NC(C(O)=NCCc1ccccc1)C(F)(F)F | 14.3 | 14.6 | <1 |
| NC(C(=O)NCCc1ccccc1)C(F)(F)F | N=C(C(O)NCCc1ccccc1)C(F)(F)F | 28.3 | 28.5 | <1 |
| NC(C(=O)NCCc1ccccc1)C(F)(F)F | NC(=C(O)NCCc1ccccc1)C(F)(F)F | 18.9 | 18.8 | <1 |